**Calculated conformers (gas phase, atoms numbered as in the SMILES, hydrogens last, machine-learned potential, ±0.1 kcal/mol)**

**O/N=C/[C@H]1CCN[C@@H]2CCSC[C@H]2C1**

conformer	shape	energy above the lowest (kcal/mol)
1	H15-O1-N2-C3 179°; N2-C3-C4-C5 116°; N7 on C8 equatorial; C14 on C13 equatorial	0.00
2	H15-O1-N2-C3 180°; N2-C3-C4-C5 -125°; N7 on C8 equatorial; C14 on C13 equatorial	0.55
3	H15-O1-N2-C3 180°; N2-C3-C4-C5 -4°; N7 on C8 equatorial; C14 on C13 equatorial	0.61
4	H15-O1-N2-C3 -180°; N2-C3-C4-C5 114°; N7 on C8 equatorial; C14 on C13 equatorial	0.62
5	H15-O1-N2-C3 179°; N2-C3-C4-C5 -125°; N7 on C8 equatorial; C14 on C13 equatorial	1.13

**O/N=C/[C@H]1CCN[C@@H]2CCSC[C@@H]2C1**

conformer	shape	energy above the lowest (kcal/mol)
1	H15-O1-N2-C3 180°; N2-C3-C4-C5 119°; N7 on C8 axial; C14 on C13 equatorial	0.00
2	H15-O1-N2-C3 180°; N2-C3-C4-C5 -120°; N7 on C8 axial; C14 on C13 equatorial	0.29
3	H15-O1-N2-C3 -179°; N2-C3-C4-C5 120°; N7 on C8 equatorial; C14 on C13 axial	1.21
4	H15-O1-N2-C3 -180°; N2-C3-C4-C5 -2°; N7 on C8 equatorial; C14 on C13 axial	1.95

**O/N=C\C1CCNCC1**

conformer	shape	energy above the lowest (kcal/mol)
1	H10-O1-N2-C3 180°; N2-C3-C4-C5 119°; C3 on C4 equatorial	0.00
2	H10-O1-N2-C3 179°; N2-C3-C4-C5 119°; C3 on C4 equatorial	0.82
3	H10-O1-N2-C3 -178°; N2-C3-C4-C5 -78°; C3 on C4 axial	1.83
4	H10-O1-N2-C3 -180°; N2-C3-C4-C5 -63°; C3 on C4 equatorial	2.14
5	H10-O1-N2-C3 -180°; N2-C3-C4-C5 -63°; C3 on C4 equatorial	2.47

**O/N=C/[C@H]1CCNC[C@@H]1C(F)(F)F**

conformer	shape	energy above the lowest (kcal/mol)
1	H14-O1-N2-C3 -178°; N2-C3-C4-C5 108°; C8-C9-C10-F11 53°; C3 on C4 equatorial; C10 on C9 equatorial	0.00
2	H14-O1-N2-C3 -180°; N2-C3-C4-C5 -13°; C8-C9-C10-F11 48°; C3 on C4 equatorial; C10 on C9 equatorial	0.79
3	H14-O1-N2-C3 -179°; N2-C3-C4-C5 113°; C8-C9-C10-F11 172°	4.93
4	H14-O1-N2-C3 177°; N2-C3-C4-C5 -107°; C8-C9-C10-F11 -176°	5.77

**O/N=C\[C@H]1CCNC[C@H]1C(F)(F)F**

conformer	shape	energy above the lowest (kcal/mol)
1	H14-O1-N2-C3 177°; N2-C3-C4-C5 78°; C8-C9-C10-F11 56°; C3 on C4 axial; C10 on C9 equatorial	0.00
2	H14-O1-N2-C3 -179°; N2-C3-C4-C5 154°; C8-C9-C10-F11 -58°; C3 on C4 equatorial; C10 on C9 axial	0.69
3	H14-O1-N2-C3 179°; N2-C3-C4-C5 129°; C8-C9-C10-F11 -56°	5.85
4	H14-O1-N2-C3 -178°; N2-C3-C4-C5 -31°; C8-C9-C10-F11 70°; C3 on C4 equatorial; C10 on C9 axial	6.10
5	H14-O1-N2-C3 -178°; N2-C3-C4-C5 -64°; C8-C9-C10-F11 56°; C3 on C4 axial; C10 on C9 equatorial	6.64

**O/N=C/[C@H]1CCNCN1**

conformer	shape	energy above the lowest (kcal/mol)
1	H10-O1-N2-C3 -180°; N2-C3-C4-C5 123°; C3 on C4 equatorial	0.00
2	H10-O1-N2-C3 180°; N2-C3-C4-C5 0°; C3 on C4 equatorial	0.32
3	H10-O1-N2-C3 -178°; N2-C3-C4-C5 109°; C3 on C4 equatorial	1.52
4	H10-O1-N2-C3 179°; N2-C3-C4-C5 9°; C3 on C4 equatorial	1.69